**Conformers, computed (isolated molecules, atoms numbered as in the SMILES, hydrogens last, ±0.1 kcal/mol)**

**FC(F)(F)O[C@@H]1CNC[C@@H]2C[C@@]21CS[C@H]1CCCCCN1**

conformer: shape, energy above the lowest (kcal/mol)
1: F1-C2-O5-C6 60°; C2-O5-C6-C7 -140°; C11-C12-C13-S14 146°; C12-C13-S14-C15 125°; C13-S14-C15-C16 177°, 0.00
2: F1-C2-O5-C6 -43°; C2-O5-C6-C7 -77°; C11-C12-C13-S14 -93°; C12-C13-S14-C15 73°; C13-S14-C15-C16 145°, 1.58
3: F1-C2-O5-C6 178°; C2-O5-C6-C7 -108°; C11-C12-C13-S14 147°; C12-C13-S14-C15 179°; C13-S14-C15-C16 -59°, 1.58
4: F1-C2-O5-C6 177°; C2-O5-C6-C7 -100°; C11-C12-C13-S14 34°; C12-C13-S14-C15 116°; C13-S14-C15-C16 -177°, 3.16
5: F1-C2-O5-C6 60°; C2-O5-C6-C7 -95°; C11-C12-C13-S14 -94°; C12-C13-S14-C15 75°; C13-S14-C15-C16 -81°, 3.33

**O=[N+]([O-])c1ccc([C@@H]2O[C@H]2CCO)cc1**

1: O1-N2-C4-C5 -1°; C6-C7-C8-O9 18°; O9-C10-C11-C12 -63°; C10-C11-C12-O13 72°; C11-C12-O13-H24 -46°; hydrogen bond O13-H···O9 2.10 Å, 0.00
2: O1-N2-C4-C5 179°; C6-C7-C8-O9 -168°; O9-C10-C11-C12 160°; C10-C11-C12-O13 -63°; C11-C12-O13-H24 -179°, 0.31
3: O1-N2-C4-C5 1°; C6-C7-C8-O9 -167°; O9-C10-C11-C12 47°; C10-C11-C12-O13 75°; C11-C12-O13-H24 176°, 0.54
4: O1-N2-C4-C5 0°; C6-C7-C8-O9 -163°; O9-C10-C11-C12 -75°; C10-C11-C12-O13 -178°; C11-C12-O13-H24 -176°, 1.14

**Cc1c(C(F)F)cc(C#N)nc1N(C)C**

1: C2-C3-C4-F5 -61°; N11-C12-N13-C14 12°, 0.00
2: C2-C3-C4-F5 69°; N11-C12-N13-C14 12°, 0.27
3: C2-C3-C4-F5 78°; N11-C12-N13-C14 12°, 0.29

**CC(=O)Oc1ncc(C(=O)O)cn1**

1: C1-C2-O4-C5 -176°; C2-O4-C5-N6 81°; C7-C8-C9-O10 0°; C8-C9-O11-H18 180°, 0.00
2: C1-C2-O4-C5 -44°; C2-O4-C5-N6 158°; C7-C8-C9-O10 -179°; C8-C9-O11-H18 180°, 3.13
3: C1-C2-O4-C5 44°; C2-O4-C5-N6 25°; C7-C8-C9-O10 179°; C8-C9-O11-H18 180°, 3.19
4: C1-C2-O4-C5 178°; C2-O4-C5-N6 -81°; C7-C8-C9-O10 -158°; C8-C9-O11-H18 8°, 6.93

**CC(=N)COC(C)=O**

1: C1-C2-C4-O5 180°; C2-C4-O5-C6 180°; C4-O5-C6-C7 180°, 0.00
2: C1-C2-C4-O5 -174°; C2-C4-O5-C6 88°; C4-O5-C6-C7 -179°, 0.07
3: C1-C2-C4-O5 175°; C2-C4-O5-C6 -75°; C4-O5-C6-C7 171°, 0.69
4: C1-C2-C4-O5 48°; C2-C4-O5-C6 -173°; C4-O5-C6-C7 -179°, 1.20
5: C1-C2-C4-O5 19°; C2-C4-O5-C6 74°; C4-O5-C6-C7 179°, 1.44

**C[C@@H]1CC[C@@H](CN)C1**

1: C4-C5-C6-N7 -64°; C5-C6-N7-H20 65°, 0.00
2: C4-C5-C6-N7 -61°; C5-C6-N7-H20 -60°, 0.13
3: C4-C5-C6-N7 -176°; C5-C6-N7-H20 179°, 0.18
4: C4-C5-C6-N7 -179°; C5-C6-N7-H20 -59°, 0.27
5: C4-C5-C6-N7 -179°; C5-C6-N7-H20 -66°, 0.42